Vibrations (computed, isolated molecules, harmonic)

**O=C1N[C@H](c2ccco2)[C@@H]1CCl, C8H8ClNO2**

Frequencies (harmonic, cm-1): 34, 60, 68, 116, 142, 206, 232, 284, 370, 394, 457, 562, 610, 647, 675, 731, 755, 772, 793, 828, 866, 883, 900, 931, 969, 998, 1020, 1038, 1105, 1137, 1153, 1176, 1188, 1218, 1241, 1262, 1278, 1297, 1370, 1381, 1390, 1449, 1488, 1546, 1638, 1857, 3078, 3096, 3110, 3160, 3258, 3270, 3294, 3619
Zero-point energy: 397.1 kJ/mol
Entropy at 298.15 K (vibrations below 60 cm^-1 counted as 60): 436.4 J/(mol K)
Rotational constants (GHz): 1.120, 0.698, 0.496

**O=C1N[C@H](c2ccco2)[C@@H]1[SiH3], C7H9NO2Si**

Frequencies (harmonic, cm-1): 53, 64, 70, 136, 160, 188, 216, 346, 374, 431, 489, 570, 597, 609, 658, 674, 714, 752, 805, 831, 853, 884, 898, 911, 936, 958, 965, 972, 1008, 1026, 1046, 1103, 1132, 1162, 1173, 1180, 1236, 1260, 1279, 1374, 1382, 1444, 1548, 1641, 1852, 2256, 2268, 2273, 3064, 3099, 3262, 3272, 3294, 3618
Zero-point energy: 385.0 kJ/mol
Entropy at 298.15 K (vibrations below 60 cm^-1 counted as 60): 430.3 J/(mol K)
Rotational constants (GHz): 1.842, 0.677, 0.588

**O=C1N[C@H](c2cccs2)[C@@H]1C1CC1, C10H11NOS**

Frequencies (harmonic, cm-1): 32, 60, 78, 92, 145, 172, 189, 288, 349, 372, 390, 480, 505, 546, 587, 634, 672, 710, 711, 764, 790, 800, 813, 838, 856, 875, 909, 916, 930, 975, 1006, 1057, 1062, 1068, 1089, 1099, 1124, 1139, 1179, 1193, 1205, 1235, 1242, 1250, 1286, 1337, 1355, 1384, 1409, 1414, 1472, 1482, 1517, 1577, 1848, 3053, 3076, 3146, 3149, 3158, 3204, 3224, 3234, 3247, 3255, 3611
Zero-point energy: 501.6 kJ/mol
Entropy at 298.15 K (vibrations below 60 cm^-1 counted as 60): 451.9 J/(mol K)
Rotational constants (GHz): 1.303, 0.539, 0.484